# Computed acidities (gas phase, 298.15 K, ±2 kJ/mol)

## CC(=O)NC1CCNC1

ion formed: atom; deprotonation enthalpy (kJ/mol)
CC(=O)[N-]C1CCNC1: N; 1491
[CH2-]C(=O)NC1CCNC1: C; 1556
CC(=O)NC1CC[N-]C1: N; 1589

## O=C(O)CSCC(F)(F)F

O=C([O-])CSCC(F)(F)F: O; 1388
O=C(O)[CH-]SCC(F)(F)F: C; 1455

## COC(=O)CCc1cccc(C=O)c1

COC(=O)[CH-]Cc1cccc(C=O)c1: C; 1510

## C=CCCCCCC=O

C=CCCCC[CH-]C=O: C; 1518

## CCCNCCc1ccccc1

CCC[N-]CCc1ccccc1: N; 1605

## CC(C)(C)CNC(=O)NCC(=O)O

CC(C)(C)CNC(=O)NCC(=O)[O-]: O; 1393
CC(C)(C)C[N-]C(=O)NCC(=O)O: N; 1415
CC(C)(C)CNC(=O)[N-]CC(=O)O: N; 1421
CC(C)(C)CNC(=O)N[CH-]C(=O)O: C; 1474

## CC(=O)NC1OC1[SiH3]

CC(=O)[N-]C1OC1[SiH3]: N; 1450
[CH2-]C(=O)NC1OC1[SiH3]: C; 1537

## CCCOC(=O)O

CCCOC(=O)[O-]: O; 1422

## CS(=O)(=O)c1cccc2ccc(O)cc12

CS(=O)(=O)c1cccc2ccc([O-])cc12: O; 1396
[CH2-]S(=O)(=O)c1cccc2ccc(O)cc12: C; 1508

## NCC(=O)CC(=O)[SiH3]

NCC(=O)[CH-]C(=O)[SiH3]: C; 1371